Bond dissociation enthalpies, computed (gas phase, 298.15 K, some bonds left out, machine-learned potential, ±0.4 kcal/mol):

**OC1CCN(Cl)CC1**

{"bond": "C-O", "radicals_formed": "[OH] + ClN1CC[CH]CC1", "bond_dissociation_enthalpy_kcal_per_mol": 95.6}
{"bond": "Cl-N", "radicals_formed": "OC1CC[N]CC1 + [Cl]", "bond_dissociation_enthalpy_kcal_per_mol": 59.1}
{"bond": "O-H", "radicals_formed": "[O]C1CCN(Cl)CC1 + [H]", "bond_dissociation_enthalpy_kcal_per_mol": 106.3}
{"bond": "C-H", "radicals_formed": "O[C]1CCN(Cl)CC1 + [H]", "bond_dissociation_enthalpy_kcal_per_mol": 94.4}
{"bond": "C-H", "radicals_formed": "OC1[CH]CN(Cl)CC1 + [H]", "bond_dissociation_enthalpy_kcal_per_mol": 101.0}

**NCC(Cl)CS**

{"bond": "C-N", "radicals_formed": "[NH2] + [CH2]C(Cl)CS", "bond_dissociation_enthalpy_kcal_per_mol": 87.1}
{"bond": "C-C", "radicals_formed": "[CH2]N + SC[CH]Cl", "bond_dissociation_enthalpy_kcal_per_mol": 81.9}
{"bond": "C-Cl", "radicals_formed": "NC[CH]CS + [Cl]", "bond_dissociation_enthalpy_kcal_per_mol": 85.2}
{"bond": "C-C", "radicals_formed": "NC[CH]Cl + [CH2]S", "bond_dissociation_enthalpy_kcal_per_mol": 83.4}
{"bond": "C-S", "radicals_formed": "[CH2]C(Cl)CN + [SH]", "bond_dissociation_enthalpy_kcal_per_mol": 75.0}
{"bond": "N-H", "radicals_formed": "[NH]CC(Cl)CS + [H]", "bond_dissociation_enthalpy_kcal_per_mol": 100.6}
{"bond": "C-H", "radicals_formed": "N[CH]C(Cl)CS + [H]", "bond_dissociation_enthalpy_kcal_per_mol": 90.4}
{"bond": "C-H", "radicals_formed": "NC[C](Cl)CS + [H]", "bond_dissociation_enthalpy_kcal_per_mol": 96.5}
{"bond": "C-H", "radicals_formed": "NCC(Cl)[CH]S + [H]", "bond_dissociation_enthalpy_kcal_per_mol": 94.0}
{"bond": "S-H", "radicals_formed": "NCC(Cl)C[S] + [H]", "bond_dissociation_enthalpy_kcal_per_mol": 87.2}